**Proton affinities (computed, gas phase, 298.15 K, machine-learned potential, ±0.5 kcal/mol)**

**C1CC2NCSC2CN1**

{"ion_formed": "C1CC2NCSC2C[NH2+]1", "atom": "N", "proton_affinity_kcal_per_mol": 230.3}
{"ion_formed": "C1CC2[NH2+]CSC2CN1", "atom": "N", "proton_affinity_kcal_per_mol": 226.5}
{"ion_formed": "C1CC2NC[SH+]C2CN1", "atom": "S", "proton_affinity_kcal_per_mol": 207.2}

**Brc1nccc(C2CC2)n1**

{"ion_formed": "Brc1nc(C2CC2)cc[nH+]1", "atom": "N", "proton_affinity_kcal_per_mol": 217.9}
{"ion_formed": "Brc1nccc(C2CC2)[nH+]1", "atom": "N", "proton_affinity_kcal_per_mol": 214.9}

**OCNNc1cccnn1**

{"ion_formed": "OCNNc1cccn[nH+]1", "atom": "N", "proton_affinity_kcal_per_mol": 234.3}
{"ion_formed": "OCNNc1ccc[nH+]n1", "atom": "N", "proton_affinity_kcal_per_mol": 230.3}
{"ion_formed": "OC[NH2+]Nc1cccnn1", "atom": "N", "proton_affinity_kcal_per_mol": 217.0}
{"ion_formed": "OCN[NH2+]c1cccnn1", "atom": "N", "proton_affinity_kcal_per_mol": 208.1}

**COc1ccc([N+](=O)[O-])s1**

{"ion_formed": "C[OH+]c1ccc([N+](=O)[O-])s1", "atom": "O", "proton_affinity_kcal_per_mol": 169.1}

**CCNC(=O)C(CN)SC**

{"ion_formed": "CCNC(=O)C(C[NH3+])SC", "atom": "N", "proton_affinity_kcal_per_mol": 232.4}
{"ion_formed": "CCNC(=[OH+])C(CN)SC", "atom": "O", "proton_affinity_kcal_per_mol": 230.7}
{"ion_formed": "CCNC(=O)C(CN)[SH+]C", "atom": "S", "proton_affinity_kcal_per_mol": 208.0}

**CC#CCC(O)=NC**

{"ion_formed": "CC#CCC(O)=[NH+]C", "atom": "N", "proton_affinity_kcal_per_mol": 231.4}

**O=CCOC(=O)C(O)[N+](=O)[O-]**

{"ion_formed": "O=C(OCC=[OH+])C(O)[N+](=O)[O-]", "atom": "O", "proton_affinity_kcal_per_mol": 188.2}
{"ion_formed": "O=CCOC(=[OH+])C(O)[N+](=O)[O-]", "atom": "O", "proton_affinity_kcal_per_mol": 186.5}
{"ion_formed": "O=CCOC(=O)C([OH2+])[N+](=O)[O-]", "atom": "O", "proton_affinity_kcal_per_mol": 182.5}
{"ion_formed": "O=CC[OH+]C(=O)C(O)[N+](=O)[O-]", "atom": "O", "proton_affinity_kcal_per_mol": 171.0}

**FC(F)CC=CS**

{"ion_formed": "FC(F)CC=C[SH2+]", "atom": "S", "proton_affinity_kcal_per_mol": 185.4}

**COC(=O)C(CO)CO**

{"ion_formed": "COC(=O)C(CO)C[OH2+]", "atom": "O", "proton_affinity_kcal_per_mol": 209.1}
{"ion_formed": "COC(=[OH+])C(CO)CO", "atom": "O", "proton_affinity_kcal_per_mol": 208.2}

**CSC1C(=O)OCC1CO**

{"ion_formed": "CSC1C(=[OH+])OCC1CO", "atom": "O", "proton_affinity_kcal_per_mol": 207.8}
{"ion_formed": "C[SH+]C1C(=O)OCC1CO", "atom": "S", "proton_affinity_kcal_per_mol": 199.5}
{"ion_formed": "CSC1C(=O)OCC1C[OH2+]", "atom": "O", "proton_affinity_kcal_per_mol": 192.2}
{"ion_formed": "CSC1C(=O)[OH+]CC1CO", "atom": "O", "proton_affinity_kcal_per_mol": 191.1}

**N#Cn1nnc(Cl)n1**

{"ion_formed": "N#Cn1n[nH+]c(Cl)n1", "atom": "N", "proton_affinity_kcal_per_mol": 180.1}
{"ion_formed": "[NH+]#Cn1nnc(Cl)n1", "atom": "N", "proton_affinity_kcal_per_mol": 170.2}
{"ion_formed": "N#Cn1nnc(Cl)[nH+]1", "atom": "N", "proton_affinity_kcal_per_mol": 166.6}
{"ion_formed": "N#Cn1nc(Cl)n[nH+]1", "atom": "N", "proton_affinity_kcal_per_mol": 165.4}

**N#Cc1ccc(CC(=O)SCO)cc1**

{"ion_formed": "N#Cc1ccc(CC(=[OH+])SCO)cc1", "atom": "O", "proton_affinity_kcal_per_mol": 196.0}
{"ion_formed": "[NH+]#Cc1ccc(CC(=O)SCO)cc1", "atom": "N", "proton_affinity_kcal_per_mol": 195.6}
{"ion_formed": "N#Cc1ccc(CC(=O)[SH+]CO)cc1", "atom": "S", "proton_affinity_kcal_per_mol": 182.1}